**Electron affinities of radicals (computed, isolated molecules, 298.15 K, machine-learned potential, ±0.5 kcal/mol)**

radical	anion	electron affinity (kcal/mol)
CO[CH]C(=O)OCOC(C)=O	CO[CH-]C(=O)OCOC(C)=O	40.2
[CH2]C(=O)OCOC(=O)COC	[CH2-]C(=O)OCOC(=O)COC	51.4
[CH2]C(=O)OC1CCC(CC)CC1C(C)C	[CH2-]C(=O)OC1CCC(CC)CC1C(C)C	43.3
[CH2]C(=O)Nc1ccc(OC(C)=O)nn1	[CH2-]C(=O)Nc1ccc(OC(C)=O)nn1	54.6
CC(=O)[N]c1ccc(OC(C)=O)nn1	CC(=O)[N-]c1ccc(OC(C)=O)nn1	76.4
[CH2]C(=O)Oc1ccc(NC(C)=O)nn1	[CH2-]C(=O)Oc1ccc(NC(C)=O)nn1	57.7
[C]#CCOC(=O)CC=O	[C-]#CCOC(=O)CC=O	81.2
C#CCOC(=O)[CH]C=O	C#CCOC(=O)[CH-]C=O	70.0
CN(C)c1cccc(S(=O)(=O)[N]CC(F)(F)F)c1	CN(C)c1cccc(S(=O)(=O)[N-]CC(F)(F)F)c1	82.7
O=N[C](CB(O)O)C(=O)O	O=N[C-](CB(O)O)C(=O)O	74.7
[O]B(O)CC(N=O)C(=O)O	O=NC(CB([O-])O)C(=O)O	80.6